Calculated deprotonation enthalpies of C=CC1COC(NC(C)=O)C1 (gas phase, 298.15 K, ±0.5 kcal/mol)

{"ion_formed": "C=CC1COC([N-]C(C)=O)C1", "atom": "N", "deprotonation_enthalpy_kcal_per_mol": 353.6}
{"ion_formed": "C=CC1COC(NC([CH2-])=O)C1", "atom": "C", "deprotonation_enthalpy_kcal_per_mol": 370.3}